Enthalpies of isomers (computed, gas phase, 298.15 K, ±1.1 kJ/mol)

C11H20OS:

| isomer | enthalpy above the lowest of these (kJ/mol) |
| --- | --- |
| OC[C@@H]1CCCS[C@H]2CCCC[C@@H]12 | 0.0 |
| OC[C@@H]1CCCS[C@H]2CCCC[C@H]12 | 4.3 |
| OC[C@@H]1CCCS[C@@H]2CCCC[C@@H]12 | 13.6 |
| OC[C@@H]1CCCS[C@@H]2CCCC[C@H]12 | 17.7 |

C9H16O3:

| isomer | enthalpy above the lowest of these (kJ/mol) |
| --- | --- |
| CO[C@@H]1CCCC[C@H]1OC(C)=O | 0.0 |
| CO[C@@H]1CCCC[C@@H]1OC(C)=O | 0.6 |

C6H9ClSi:

| isomer | enthalpy above the lowest of these (kJ/mol) |
| --- | --- |
| [SiH3][C@H]1C=C[C@@H](Cl)C=C1 | 0.0 |
| [SiH3]/C=C/C=C/C=C\Cl | 60.6 |

C9H14O2:

| isomer | enthalpy above the lowest of these (kJ/mol) |
| --- | --- |
| C#CC[C@@H](O)[C@@H](O)CC1CC1 | 0.0 |
| C#CC[C@@H](O)[C@H](O)CC1CC1 | 0.0 |

C9H16O:

| isomer | enthalpy above the lowest of these (kJ/mol) |
| --- | --- |
| C[C@@H]1C=CCC[C@H]1CCO | 0.0 |
| C[C@@H]1C=CCC[C@@H]1CCO | 2.0 |

C13H19N3O3S4:

| isomer | enthalpy above the lowest of these (kJ/mol) |
| --- | --- |
| O=S(=O)(N[C@@]12CCCCS[C@@H]1SCC2)[C@@H]1CCOc2snnc21 | 0.0 |
| O=S(=O)(N[C@@]12CCCCS[C@H]1SCC2)[C@H]1CCOc2snnc21 | 7.6 |
| O=S(=O)(N[C@@]12CCCCS[C@H]1SCC2)[C@@H]1CCOc2snnc21 | 7.9 |
| O=S(=O)(N[C@@]12CCCCS[C@@H]1SCC2)[C@H]1CCOc2snnc21 | 19.2 |

C6H12FN:

| isomer | enthalpy above the lowest of these (kJ/mol) |
| --- | --- |
| C[C@@]1(F)CCCCN1 | 0.0 |
| N[C@@H]1CCC[C@@H](F)C1 | 17.8 |
| NC[C@@H]1CC[C@H](F)C1 | 48.1 |
| CC(C)(C)/C=N/CF | 77.7 |
| CCN1CC[C@@H](F)C1 | 83.6 |
| NCC[C@@H](F)C1CC1 | 135.4 |
| N[C@@H](CF)CC1CC1 | 141.5 |
| NC[C@@H](CF)C1CC1 | 148.2 |

C12H13NO5:

| isomer | enthalpy above the lowest of these (kJ/mol) |
| --- | --- |
| O=C(O)c1ccc(O[C@@H]2C[C@@H](/C=N/O)CO2)cc1 | 0.0 |
| O=C(O)c1ccc(O[C@@H]2C[C@H](/C=N/O)CO2)cc1 | 0.6 |
| O=C(O)c1ccc(O[C@@H]2C[C@H](/C=N\O)CO2)cc1 | 1.6 |
| O=C(O)c1ccc(O[C@@H]2C[C@@H](/C=N\O)CO2)cc1 | 2.3 |